Electron affinities of radicals, computed (gas phase, 298.15 K, machine-learned potential, ±0.02 eV):

radical,anion,electron affinity (eV)
C=C(N)C=C[O],C=C(N)C=C[O-],1.920
C[C](CCS(C)(=O)=O)C(C)=O,CC(=O)[C-](C)CCS(C)(=O)=O,2.045
CC(=O)C(C)C[CH]S(C)(=O)=O,CC(=O)C(C)C[CH-]S(C)(=O)=O,2.242
[CH2]C(=O)Nc1cc(C(C)C)n[nH]1,[CH2-]C(=O)Nc1cc(C(C)C)n[nH]1,2.244
CC(=O)CC=N[CH]S(C)(=O)=O,CC(=O)CC=N[CH-]S(C)(=O)=O,2.363
[CH2]S(=O)(=O)CCC(C)C(C)=O,[CH2-]S(=O)(=O)CCC(C)C(C)=O,2.422
[CH2]C(=O)C(C)CCS(C)(=O)=O,[CH2-]C(=O)C(C)CCS(C)(=O)=O,2.524
[CH2]C(=O)CC=NCS(C)(=O)=O,[CH2-]C(=O)CC=NCS(C)(=O)=O,2.545
[CH2]C(=O)OC=CC[N+](=O)[O-],[CH2-]C(=O)OC=CC[N+](=O)[O-],2.576
[CH2]S(=O)(=O)CN=CCC(C)=O,[CH2-]S(=O)(=O)CN=CCC(C)=O,2.610
[O]CCC=CC(=O)CC(=O)O,O=C(O)CC(=O)C=CCC[O-],2.694
CC(=O)[CH]C=NCS(C)(=O)=O,CC(=O)[CH-]C=NCS(C)(=O)=O,2.790
CC(=O)NC1=CC(C(C)C)=N[N]1,CC(=O)Nc1cc(C(C)C)n[n-]1,2.809
CC(=O)[N]c1cc(C(C)C)n[nH]1,CC(=O)[N-]c1cc(C(C)C)n[nH]1,2.830
O=C(O)[CH]C(=O)C=CCCO,O=C(O)[CH-]C(=O)C=CCCO,3.392
NNCOC1(Cl)[N]C1(Br)C(N)=O,NNCOC1(Cl)[N-]C1(Br)C(N)=O,3.574
[NH]C(=O)C1(Br)NC1(Cl)OCNN,[NH-]C(=O)C1(Br)NC1(Cl)OCNN,3.880
[O]C(=O)CC(=O)C=CCCO,O=C([O-])CC(=O)C=CCCO,4.223
NC(O)(CC1CO1)C([O])=O,NC(O)(CC1CO1)C(=O)[O-],4.235